Computed reaction energies (gas phase, 298.15 K, from a machine-learned potential, ±3 kJ/mol):

reaction,reaction enthalpy (kJ/mol),ΔG (kJ/mol),log10 K
CC(Br)CCC1CO1 + N ⇌ CC(N)CCC1CO1 + Br,24,29,-5.0
CC(Br)CCC1CO1 ⇌ CC=CCC1CO1 + Br,75,29,-5.0
CC(Br)CCC1CO1 + C ⇌ CC1CO1 + CCC(C)Br,12,4,-0.7
CC(Br)CCC1CO1 + ClCl ⇌ CC(Cl)(Br)CCC1CO1 + Cl,-116,-112,19.6
CC(Br)CCC1CO1 ⇌ C=CCCC1CO1 + Br,84,39,-6.9
CC(Br)CCC1CO1 + Cl ⇌ CC(Cl)CCC1CO1 + Br,8,7,-1.3
CC(Br)CCC1CO1 + O ⇌ CC(Br)CCC(O)CO,-88,-42,7.3
CC(Br)CCC1CO1 + C ⇌ CC(C)Br + CCC1CO1,13,5,-0.8
CC(Br)CCCCl + N ⇌ CC(N)CCCCl + Br,24,26,-4.5
CC(Br)CCCCl + C ⇌ CCC(C)Br + CCCl,13,3,-0.5
CC(Br)CCCCl + C ⇌ CC + ClCCCCBr,24,20,-3.5
CC(Br)CCCCl + Cl ⇌ CC(Cl)CCCCl + Br,8,7,-1.3
CC(Br)CCCCl ⇌ C=CCCCCl + Br,84,37,-6.4
CC(Br)CCCCl ⇌ CC=CCCCl + Br,76,27,-4.7
CC(Br)CCCCl ⇌ C=CCC(C)Br + Cl,66,19,-3.4
CC(Br)CCCCl + ClCl ⇌ CC(Br)CCC(Cl)Cl + Cl,-113,-110,19.4
CC(C)(C)C(Br)CCCCO + Cl ⇌ CC(C)(C)C(Cl)CCCCO + Br,9,8,-1.5
CC(C)(C)C(Br)CCCCO + ClCl ⇌ CC(C)(C)C(Br)CC(Cl)CCO + Cl,-135,-129,22.7
CC(C)(C)C(Br)CCCCO ⇌ CC(C)(C)C(Br)CCCC=O + [H][H],67,32,-5.5
CC(C)(C)C(Br)CCCCO + C ⇌ CC + CC(C)C(Br)CCCCO,16,10,-1.7
CC(C)(C)C(Br)CCCCO ⇌ C=CCCC(Br)C(C)(C)C + O,32,-13,2.2
CC(C)(C)C(Br)CCCCO + C ⇌ CCC(Br)C(C)(C)C + CCCO,12,3,-0.5
CC(C)(C)C(Br)CCCCO + N ⇌ CC(C)(C)C(N)CCCCO + Br,18,27,-4.7
CC(C)(C)C(Br)CCCCO + ClCl ⇌ CC(C)(C)C(Br)CCCC(O)Cl + Cl,-145,-139,24.4
CC(C)(C)C(Br)CCF + ClCl ⇌ CC(C)(C)C(Br)C(Cl)CF + Cl,-110,-105,18.5
CC(C)(C)C(Br)CCF + ClCl ⇌ CC(C)(C)C(Br)CC(F)Cl + Cl,-131,-127,22.3
CC(C)(C)C(Br)CCF + C ⇌ CC + CC(C)C(Br)CCF,16,10,-1.7
CC(C)(C)C(Br)CCF + N ⇌ CC(C)(C)C(N)CCF + Br,24,26,-4.5
CC(C)(C)C(Br)CCF ⇌ CC(C)(C)C=CCF + Br,73,26,-4.6
CC(C)(C)C(Br)CCF + Cl ⇌ CC(C)(C)C(Cl)CCF + Br,7,7,-1.2
CC(C)(C)C(Br)CCc1ccc(Cl)cc1 + O[N+](=O)[O-] ⇌ CC(C)(C)C(Br)CCc1ccc(Cl)c([N+](=O)[O-])c1 + O,-98,-91,15.9
CC(C)(C)C(Br)CCc1ccc(Cl)cc1 + C ⇌ CC + CC(C)C(Br)CCc1ccc(Cl)cc1,16,10,-1.8
CC(C)(C)C(Br)CCc1ccc(Cl)cc1 + Cl ⇌ CC(C)(C)C(Cl)CCc1ccc(Cl)cc1 + Br,8,7,-1.2
CC(C)(C)C(Br)CCc1ccc(Cl)cc1 + ClCl ⇌ CC(C)(C)C(Br)CCc1ccc(Cl)cc1Cl + Cl,-124,-120,21.1
CC(C)(C)C(Br)CCc1ccc(Cl)cc1 + ClCl ⇌ CC(C)(C)C(Br)CCc1ccc(Cl)c(Cl)c1 + Cl,-115,-111,19.5
CC(C)(C)C(Br)CCc1ccc(Cl)cc1 + O[N+](=O)[O-] ⇌ CC(C)(C)C(Br)CCc1ccc(Cl)cc1[N+](=O)[O-] + O,-114,-106,18.6
CC(C)(C)C(Br)CCc1ccc(Cl)cc1 ⇌ CC(C)(C)C=CCc1ccc(Cl)cc1 + Br,74,26,-4.5
CC(C)(C)C(Br)CCc1ccc(Cl)cc1 + ClCl ⇌ CC(C)(C)C(Br)C(Cl)Cc1ccc(Cl)cc1 + Cl,-115,-111,19.5
CC(C)(C)CCC(Br)CC#N + C ⇌ CC(C)C + CCCC(Br)CC#N,19,8,-1.5
CC(C)(C)CCC(Br)CC#N + N ⇌ CC(C)(C)CCC(N)CC#N + Br,16,17,-3.1
CC(C)(C)CCC(Br)CC#N + O ⇌ CC(C)(C)CCC(Br)CC(N)=O,-76,-26,4.5
CC(C)(C)CCC(Br)CC#N + Cl ⇌ CC(C)(C)CCC(Cl)CC#N + Br,8,7,-1.3
CC(C)(C)CCC(Br)CC#N + ClCl ⇌ CC(C)(C)CCC(Br)C(Cl)C#N + Cl,-97,-94,16.4
CC(C)(C)CCC(Br)CC#N ⇌ CC(C)(C)CC=CCC#N + Br,66,20,-3.5
CC(C)(C)CCC(Br)CC#N + ClCl ⇌ CC(C)(C)CCC(Cl)(Br)CC#N + Cl,-110,-105,18.4
CC(C)(C)CCC(Br)CC#N + C ⇌ CCCC(C)(C)C + N#CCCBr,29,16,-2.8
CC(C)(C)CCC(Br)CF ⇌ CC(C)(C)CC=CCF + Br,72,24,-4.3
CC(C)(C)CCC(Br)CF + ClCl ⇌ CC(C)(C)CCC(Cl)(Br)CF + Cl,-111,-107,18.7
CC(C)(C)CCC(Br)CF ⇌ CC(C)(C)CCC=CF + Br,75,28,-4.9
CC(C)(C)CCC(Br)CF + Cl ⇌ CC(C)(C)CCC(Cl)CF + Br,9,8,-1.4
CC(C)(C)CCC(Br)CF + C ⇌ CC(C)C + CCCC(Br)CF,18,8,-1.5
CC(C)(C)CCC(Br)CF + N ⇌ CC(C)(C)CCC(N)CF + Br,18,20,-3.5
CC(C)(C)CCC(Br)CF + ClCl ⇌ CC(C)(C)C(Cl)CC(Br)CF + Cl,-127,-123,21.5
CC(C)(C)CCC(Br)CF + C ⇌ CCCC(C)(C)C + FCCBr,30,18,-3.2
CC(C)C(Br)CCC(=O)O + N ⇌ CC(C)C(N)CCC(=O)O + Br,29,33,-5.7
CC(C)C(Br)CCC(=O)O + C ⇌ CC + CCC(Br)CCC(=O)O,16,11,-1.9
CC(C)C(Br)CCC(=O)O ⇌ CCC(Br)C(C)C + O=C=O,-26,-72,12.6
CC(C)C(Br)CCC(=O)O ⇌ CC(C)=CCCC(=O)O + Br,69,20,-3.6
CC(C)C(Br)CCC(=O)O + CO ⇌ COC(=O)CCC(Br)C(C)C + O,-21,-15,2.7
CC(C)C(Br)CCC(=O)O + C ⇌ CC(Br)CCC(=O)O + CCC,14,6,-1.0
CC(C)C(Br)CCC(=O)O + CN ⇌ CNC(=O)CCC(Br)C(C)C + O,-29,-26,4.6
CC(C)C(Br)CCC(=O)O + ClCl ⇌ CC(C)(Cl)C(Br)CCC(=O)O + Cl,-132,-127,22.3